# Calculated bond dissociation enthalpies (gas phase, 298.15 K, some bonds left out, from a machine-learned potential, ±0.5 kcal/mol)

## CC(=O)C1(S)CC1

| bond | radicals formed | bond dissociation enthalpy (kcal/mol) |
| --- | --- | --- |
| C-C | methyl radical ([CH3]) + O=[C]C1(S)CC1 | 86.1 |
| C-C | acetyl radical (C[C]=O) + S[C]1CC1 | 87.2 |
| C-S | CC(=O)[C]1CC1 + sulfanyl radical ([SH]) | 80.1 |
| C-H | [CH2]C(=O)C1(S)CC1 + hydrogen atom ([H]) | 96.0 |
| S-H | CC(=O)C1([S])CC1 + hydrogen atom ([H]) | 82.7 |
| C-H | CC(=O)C1(S)[CH]C1 + hydrogen atom ([H]) | 109.6 |

## C=C(C)C1CCCC1=O

| bond | radicals formed | bond dissociation enthalpy (kcal/mol) |
| --- | --- | --- |
| C-C | C=[C]C1CCCC1=O + methyl radical ([CH3]) | 98.7 |
| C-C | C=[C]C + O=C1[CH]CCC1 | 89.5 |
| C-H | [CH]=C(C)C1CCCC1=O + hydrogen atom ([H]) | 111.4 |
| C-H | [CH2]C(=C)C1CCCC1=O + hydrogen atom ([H]) | 89.5 |
| C-H | C=C(C)[C]1CCCC1=O + hydrogen atom ([H]) | 79.3 |
| C-H | C=C(C)C1[CH]CCC1=O + hydrogen atom ([H]) | 98.4 |
| C-H | C=C(C)C1C[CH]CC1=O + hydrogen atom ([H]) | 98.6 |
| C-H | C=C(C)C1CC[CH]C1=O + hydrogen atom ([H]) | 91.4 |

## CC#CC(Cl)Cl

| bond | radicals formed | bond dissociation enthalpy (kcal/mol) |
| --- | --- | --- |
| C-C | methyl radical ([CH3]) + [C]#CC(Cl)Cl | 128.1 |
| C-C | [C]#CC + Cl[CH]Cl | 115.9 |
| C-Cl | CC#C[CH]Cl + chlorine atom ([Cl]) | 65.8 |
| C-H | [CH2]C#CC(Cl)Cl + hydrogen atom ([H]) | 91.5 |
| C-H | CC#C[C](Cl)Cl + hydrogen atom ([H]) | 84.7 |

## CCCC(=O)C(=O)O

| bond | radicals formed | bond dissociation enthalpy (kcal/mol) |
| --- | --- | --- |
| C-C | methyl radical ([CH3]) + [CH2]CC(=O)C(=O)O | 89.7 |
| C-C | ethyl radical ([CH2]C) + [CH2]C(=O)C(=O)O | 82.2 |
| C-C | [CH2]CC + O=[C]C(=O)O | 88.4 |
| C-C | CCC[C]=O + O=[C]O | 81.2 |
| C-O | CCCC(=O)[C]=O + hydroxyl radical ([OH]) | 108.0 |
| C-H | [CH2]CCC(=O)C(=O)O + hydrogen atom ([H]) | 101.7 |
| C-H | C[CH]CC(=O)C(=O)O + hydrogen atom ([H]) | 98.5 |
| C-H | CC[CH]C(=O)C(=O)O + hydrogen atom ([H]) | 89.5 |

## Oc1cccc(Br)c1

| bond | radicals formed | bond dissociation enthalpy (kcal/mol) |
| --- | --- | --- |
| C-O | hydroxyl radical ([OH]) + Brc1c[c]ccc1 | 111.4 |
| C-Br | Oc1c[c]ccc1 + bromine atom ([Br]) | 82.0 |
| O-H | [O]c1cccc(Br)c1 + hydrogen atom ([H]) | 88.5 |
| C-H | Oc1[c]ccc(Br)c1 + hydrogen atom ([H]) | 114.0 |
| C-H | Oc1c[c]cc(Br)c1 + hydrogen atom ([H]) | 112.8 |
| C-H | Oc1cc[c]c(Br)c1 + hydrogen atom ([H]) | 115.1 |
| C-H | Oc1[c]c(Br)ccc1 + hydrogen atom ([H]) | 114.6 |

## C=CC1CC(O)OC1=O

| bond | radicals formed | bond dissociation enthalpy (kcal/mol) |
| --- | --- | --- |
| C-C | vinyl radical ([CH]=C) + O=C1[CH]CC(O)O1 | 95.3 |
| C-O | C=CC1C[CH]OC1=O + hydroxyl radical ([OH]) | 101.1 |
| C-H | [CH]=CC1CC(O)OC1=O + hydrogen atom ([H]) | 111.0 |
| C-H | C=[C]C1CC(O)OC1=O + hydrogen atom ([H]) | 108.8 |
| C-H | C=C[C]1CC(O)OC1=O + hydrogen atom ([H]) | 80.0 |
| C-H | C=CC1[CH]C(O)OC1=O + hydrogen atom ([H]) | 102.3 |
| C-H | C=CC1C[C](O)OC1=O + hydrogen atom ([H]) | 97.9 |
| O-H | C=CC1CC([O])OC1=O + hydrogen atom ([H]) | 107.7 |

## BCC(=O)OC

| bond | radicals formed | bond dissociation enthalpy (kcal/mol) |
| --- | --- | --- |
| C-B | [BH2] + [CH2]C(=O)OC | 101.0 |
| C-C | B[CH2] + CO[C]=O | 86.3 |
| C-O | BC[C]=O + methoxy radical (C[O]) | 100.1 |
| C-O | BCC([O])=O + methyl radical ([CH3]) | 87.4 |
| B-H | [BH]CC(=O)OC + hydrogen atom ([H]) | 105.1 |
| C-H | B[CH]C(=O)OC + hydrogen atom ([H]) | 92.9 |
| C-H | BCC(=O)O[CH2] + hydrogen atom ([H]) | 99.4 |

## C=NOC(=O)CCCl

| bond | radicals formed | bond dissociation enthalpy (kcal/mol) |
| --- | --- | --- |
| N-O | C=[N] + [O]C(=O)CCCl | 50.9 |
| C-O | C=N[O] + O=[C]CCCl | 72.5 |
| C-C | C=NO[C]=O + [CH2]CCl | 90.6 |
| C-C | [CH2]C(=O)ON=C + [CH2]Cl | 84.8 |
| C-Cl | [CH2]CC(=O)ON=C + chlorine atom ([Cl]) | 84.4 |
| C-H | [CH]=NOC(=O)CCCl + hydrogen atom ([H]) | 105.0 |
| C-H | C=NOC(=O)[CH]CCl + hydrogen atom ([H]) | 95.7 |
| C-H | C=NOC(=O)C[CH]Cl + hydrogen atom ([H]) | 98.1 |